# Computed enthalpies of isomers (isolated molecules, 298.15 K, machine-learned potential, ±0.013 eV)

## C12H21BN2O2

isomer,relative enthalpy (eV)
C[C@]1(B(O)O)CCC[C@H]2[C@@H](C#N)CCCN[C@H]21,0.063
C[C@]1(B(O)O)CCC[C@H]2[C@H](C#N)CCCN[C@H]21,0.000
C[C@]1(B(O)O)CCC[C@H]2[C@@H]1NCCC[C@H]2C#N,0.088
C[C@]1(B(O)O)CCC[C@H]2[C@@H](C#N)CCCN[C@@H]21,0.028

## C17H18BrClNO2P

isomer,relative enthalpy (eV)
CC(=O)[C@H]1Cc2cc3c(P(C)C)ccc(Cl)c3c(NO)c2[C@@H]1Br,0.027
CC(=O)[C@H]1Cc2cc3c(P(C)C)ccc(Cl)c3c(NO)c2[C@H]1Br,0.000